Reaction enthalpies from bond strengths (calculated, gas phase, 298.15 K, bond dissociation enthalpies in kcal/mol, from a machine-learned potential, ±0.5 kcal/mol):

CC(=O)c1nc(CO)c[nH]1 + hydrogen, [H][H] → O=Cc1nc(CO)c[nH]1 + methane, C: ΔH -4.3 kcal/mol
  broken: C-C in CC(=O)c1nc(CO)c[nH]1 90.5, H-H in hydrogen, [H][H] 104.1
  formed: C-H in O=Cc1nc(CO)c[nH]1 94.2, C-H in methane, C 104.7

CC(=O)c1nc(F)c[nH]1 + hydrogen peroxide, OO → O=C(O)c1nc(F)c[nH]1 + methanol, CO: ΔH -62.8 kcal/mol
  broken: C-C in CC(=O)c1nc(F)c[nH]1 90.9, O-O in hydrogen peroxide, OO 50.1
  formed: C-O in O=C(O)c1nc(F)c[nH]1 112.0, C-O in methanol, CO 91.8

CC(=O)c1nc(N(C)C)c[nH]1 + hydrogen, [H][H] → CN(C)c1c[nH]cn1 + acetaldehyde, CC=O: ΔH 5.6 kcal/mol
  broken: C-C in CC(=O)c1nc(N(C)C)c[nH]1 107.3, H-H in hydrogen, [H][H] 104.1
  formed: C-H in CN(C)c1c[nH]cn1 116.7, C-H in acetaldehyde, CC=O 89.1

CC(=O)c1ncc[nH]1 + hydrogen chloride, Cl → acetyl chloride, CC(=O)Cl + imidazole, c1c[nH]cn1: ΔH 8.9 kcal/mol
  broken: C-C in CC(=O)c1ncc[nH]1 106.9, Cl-H in hydrogen chloride, Cl 103.0
  formed: C-Cl in acetyl chloride, CC(=O)Cl 84.2, C-H in imidazole, c1c[nH]cn1 116.8

CC(C)(C)c1c[nH]c(Br)n1 + methane, C → Cc1c[nH]c(Br)n1 + isobutane, CC(C)C: ΔH 5.3 kcal/mol
  broken: C-C in CC(C)(C)c1c[nH]c(Br)n1 107.7, C-H in methane, C 104.7
  formed: C-C in Cc1c[nH]c(Br)n1 110.3, C-H in isobutane, CC(C)C 96.8

CC(C)(C)c1c[nH]c(C#N)n1 + chloromethane, CCl → neopentane, CC(C)(C)C + N#Cc1nc(Cl)c[nH]1: ΔH 4.6 kcal/mol
  broken: C-C in CC(C)(C)c1c[nH]c(C#N)n1 108.0, C-Cl in chloromethane, CCl 83.6
  formed: C-C in neopentane, CC(C)(C)C 87.6, C-Cl in N#Cc1nc(Cl)c[nH]1 99.4

CC(C)(C)c1c[nH]c(C(=O)O)n1 + hydrogen chloride, Cl → CC(C)(CCl)c1c[nH]c(C(=O)O)n1 + hydrogen, [H][H]: ΔH 15.3 kcal/mol
  broken: C-H in CC(C)(C)c1c[nH]c(C(=O)O)n1 102.8, Cl-H in hydrogen chloride, Cl 103.0
  formed: C-Cl in CC(C)(CCl)c1c[nH]c(C(=O)O)n1 86.4, H-H in hydrogen, [H][H] 104.1